Bond strengths (computed, gas phase, 298.15 K, some bonds left out, ±0.6 kcal/mol)

CN(CC(=O)O)C(=O)CCc1ccccc1:

| bond | radicals formed | bond dissociation enthalpy (kcal/mol) |
| --- | --- | --- |
| C-N | methyl radical, [CH3] + O=C(O)C[N]C(=O)CCc1ccccc1 | 92.2 |
| C-N | C[N]C(=O)CCc1ccccc1 + [CH2]C(=O)O | 87.0 |
| C-C | [CH2]N(C)C(=O)CCc1ccccc1 + O=[C]O | 87.0 |
| C-O | CN(C[C]=O)C(=O)CCc1ccccc1 + hydroxyl radical, [OH] | 111.7 |
| C-N | C[N]CC(=O)O + O=[C]CCc1ccccc1 | 93.2 |
| C-C | CN([C]=O)CC(=O)O + [CH2]Cc1ccccc1 | 90.3 |
| C-C | [CH2]C(=O)N(C)CC(=O)O + benzyl radical, [CH2]c1ccccc1 | 77.1 |
| C-C | [CH2]CC(=O)N(C)CC(=O)O + phenyl radical, [c]1ccccc1 | 106.1 |
| C-H | [CH2]N(CC(=O)O)C(=O)CCc1ccccc1 + hydrogen atom, [H] | 94.7 |
| C-H | CN([CH]C(=O)O)C(=O)CCc1ccccc1 + hydrogen atom, [H] | 89.5 |
| C-H | CN(CC(=O)O)C(=O)[CH]Cc1ccccc1 + hydrogen atom, [H] | 96.3 |
| C-H | CN(CC(=O)O)C(=O)C[CH]c1ccccc1 + hydrogen atom, [H] | 90.6 |
| C-H | CN(CC(=O)O)C(=O)CCc1[c]cccc1 + hydrogen atom, [H] | 113.2 |
| C-H | CN(CC(=O)O)C(=O)CCc1c[c]ccc1 + hydrogen atom, [H] | 113.4 |
| C-H | CN(CC(=O)O)C(=O)CCc1cc[c]cc1 + hydrogen atom, [H] | 113.0 |

CN(CC(=O)O)C(=O)CN:

| bond | radicals formed | bond dissociation enthalpy (kcal/mol) |
| --- | --- | --- |
| C-N | methyl radical, [CH3] + NCC(=O)[N]CC(=O)O | 90.1 |
| C-N | C[N]C(=O)CN + [CH2]C(=O)O | 85.3 |
| C-C | [CH2]N(C)C(=O)CN + O=[C]O | 84.3 |
| C-O | CN(C[C]=O)C(=O)CN + hydroxyl radical, [OH] | 109.4 |
| C-N | C[N]CC(=O)O + NC[C]=O | 90.4 |
| C-C | CN([C]=O)CC(=O)O + [CH2]N | 80.4 |
| C-N | [CH2]C(=O)N(C)CC(=O)O + amino radical, [NH2] | 83.0 |
| C-H | [CH2]N(CC(=O)O)C(=O)CN + hydrogen atom, [H] | 94.8 |
| C-H | CN([CH]C(=O)O)C(=O)CN + hydrogen atom, [H] | 88.9 |
| C-H | CN(CC(=O)O)C(=O)[CH]N + hydrogen atom, [H] | 79.9 |
| N-H | CN(CC(=O)O)C(=O)C[NH] + hydrogen atom, [H] | 100.1 |

CN(CC(=O)O)C(=O)CO:

| bond | radicals formed | bond dissociation enthalpy (kcal/mol) |
| --- | --- | --- |
| C-N | methyl radical, [CH3] + O=C(O)C[N]C(=O)CO | 91.7 |
| C-N | C[N]C(=O)CO + [CH2]C(=O)O | 86.8 |
| C-C | [CH2]N(C)C(=O)CO + O=[C]O | 84.5 |
| C-O | CN(C[C]=O)C(=O)CO + hydroxyl radical, [OH] | 109.6 |
| C-N | C[N]CC(=O)O + O=[C]CO | 93.9 |
| C-C | CN([C]=O)CC(=O)O + [CH2]O | 86.0 |
| C-O | [CH2]C(=O)N(C)CC(=O)O + hydroxyl radical, [OH] | 92.9 |
| C-H | [CH2]N(CC(=O)O)C(=O)CO + hydrogen atom, [H] | 94.4 |
| C-H | CN([CH]C(=O)O)C(=O)CO + hydrogen atom, [H] | 91.4 |
| O-H | CN(CC([O])=O)C(=O)CO + hydrogen atom, [H] | 111.3 |
| C-H | CN(CC(=O)O)C(=O)[CH]O + hydrogen atom, [H] | 85.4 |
| O-H | CN(CC(=O)O)C(=O)C[O] + hydrogen atom, [H] | 109.6 |

CN(CC(=O)O)C(=O)CS(C)(=O)=O:

| bond | radicals formed | bond dissociation enthalpy (kcal/mol) |
| --- | --- | --- |
| C-N | methyl radical, [CH3] + CS(=O)(=O)CC(=O)[N]CC(=O)O | 93.0 |
| C-N | C[N]C(=O)CS(C)(=O)=O + [CH2]C(=O)O | 86.4 |
| C-C | [CH2]N(C)C(=O)CS(C)(=O)=O + O=[C]O | 85.1 |
| C-O | CN(C[C]=O)C(=O)CS(C)(=O)=O + hydroxyl radical, [OH] | 109.9 |
| C-N | C[N]CC(=O)O + CS(=O)(=O)C[C]=O | 95.2 |
| C-C | CN([C]=O)CC(=O)O + [CH2]S(C)(=O)=O | 90.0 |
| C-S | [CH2]C(=O)N(C)CC(=O)O + C[S](=O)=O | 68.7 |
| C-S | CN(CC(=O)O)C(=O)C[S](=O)=O + methyl radical, [CH3] | 75.7 |
| C-H | [CH2]N(CC(=O)O)C(=O)CS(C)(=O)=O + hydrogen atom, [H] | 94.8 |
| C-H | CN([CH]C(=O)O)C(=O)CS(C)(=O)=O + hydrogen atom, [H] | 90.2 |
| O-H | CN(CC([O])=O)C(=O)CS(C)(=O)=O + hydrogen atom, [H] | 111.3 |
| C-H | CN(CC(=O)O)C(=O)[CH]S(C)(=O)=O + hydrogen atom, [H] | 101.1 |
| C-H | [CH2]S(=O)(=O)CC(=O)N(C)CC(=O)O + hydrogen atom, [H] | 105.3 |

CN(CC(=O)O)C(=O)C[N+](=O)[O-]:

| bond | radicals formed | bond dissociation enthalpy (kcal/mol) |
| --- | --- | --- |
| C-N | methyl radical, [CH3] + O=C(O)C[N]C(=O)C[N+](=O)[O-] | 90.4 |
| C-N | C[N]C(=O)C[N+](=O)[O-] + [CH2]C(=O)O | 85.4 |
| C-C | [CH2]N(C)C(=O)C[N+](=O)[O-] + O=[C]O | 84.3 |
| C-O | CN(C[C]=O)C(=O)C[N+](=O)[O-] + hydroxyl radical, [OH] | 110.1 |
| C-N | C[N]CC(=O)O + O=[C]C[N+](=O)[O-] | 91.5 |
| C-C | CN([C]=O)CC(=O)O + [CH2][N+](=O)[O-] | 82.1 |
| C-H | [CH2]N(CC(=O)O)C(=O)C[N+](=O)[O-] + hydrogen atom, [H] | 95.1 |
| C-H | CN([CH]C(=O)O)C(=O)C[N+](=O)[O-] + hydrogen atom, [H] | 88.7 |
| O-H | CN(CC([O])=O)C(=O)C[N+](=O)[O-] + hydrogen atom, [H] | 111.6 |
| C-H | CN(CC(=O)O)C(=O)[CH][N+](=O)[O-] + hydrogen atom, [H] | 98.4 |
| C-N | [CH2]C(=O)N(C)CC(=O)O + O=[N+][O-] | 52.7 |

CN(CC(C)(C)C)C(=O)CC#N:

| bond | radicals formed | bond dissociation enthalpy (kcal/mol) |
| --- | --- | --- |
| C-N | methyl radical, [CH3] + CC(C)(C)C[N]C(=O)CC#N | 88.1 |
| C-N | C[N]C(=O)CC#N + [CH2]C(C)(C)C | 91.2 |
| C-C | [CH2]N(C)C(=O)CC#N + tert-butyl radical, C[C](C)C | 80.0 |
| C-C | C[C](C)CN(C)C(=O)CC#N + methyl radical, [CH3] | 86.4 |
| C-N | C[N]CC(C)(C)C + N#CC[C]=O | 92.4 |
| C-C | CN([C]=O)CC(C)(C)C + [CH2]C#N | 76.7 |
| C-C | [CH2]C(=O)N(C)CC(C)(C)C + [C]#N | 115.4 |
| C-H | [CH2]N(CC(C)(C)C)C(=O)CC#N + hydrogen atom, [H] | 92.5 |
| C-H | CN([CH]C(C)(C)C)C(=O)CC#N + hydrogen atom, [H] | 98.4 |
| C-H | [CH2]C(C)(C)CN(C)C(=O)CC#N + hydrogen atom, [H] | 101.5 |
| C-H | CN(CC(C)(C)C)C(=O)[CH]C#N + hydrogen atom, [H] | 91.8 |

CN(CC(C)(C)C)C(=O)CC(=O)O:

| bond | radicals formed | bond dissociation enthalpy (kcal/mol) |
| --- | --- | --- |
| C-N | methyl radical, [CH3] + CC(C)(C)C[N]C(=O)CC(=O)O | 90.3 |
| C-N | C[N]C(=O)CC(=O)O + [CH2]C(C)(C)C | 92.0 |
| C-C | [CH2]N(C)C(=O)CC(=O)O + tert-butyl radical, C[C](C)C | 80.0 |
| C-C | C[C](C)CN(C)C(=O)CC(=O)O + methyl radical, [CH3] | 86.8 |
| C-N | C[N]CC(C)(C)C + O=[C]CC(=O)O | 93.6 |
| C-C | CN([C]=O)CC(C)(C)C + [CH2]C(=O)O | 82.5 |
| C-C | [CH2]C(=O)N(C)CC(C)(C)C + O=[C]O | 90.4 |
| C-O | CN(CC(C)(C)C)C(=O)C[C]=O + hydroxyl radical, [OH] | 111.3 |
| C-H | [CH2]N(CC(C)(C)C)C(=O)CC(=O)O + hydrogen atom, [H] | 92.9 |
| C-H | CN([CH]C(C)(C)C)C(=O)CC(=O)O + hydrogen atom, [H] | 97.6 |
| C-H | [CH2]C(C)(C)CN(C)C(=O)CC(=O)O + hydrogen atom, [H] | 102.7 |
| C-H | CN(CC(C)(C)C)C(=O)[CH]C(=O)O + hydrogen atom, [H] | 92.8 |
| O-H | CN(CC(C)(C)C)C(=O)CC([O])=O + hydrogen atom, [H] | 112.2 |

CN(CC(C)(C)C)C(=O)CC(C)(C)C:

| bond | radicals formed | bond dissociation enthalpy (kcal/mol) |
| --- | --- | --- |
| C-N | methyl radical, [CH3] + CC(C)(C)C[N]C(=O)CC(C)(C)C | 86.2 |
| C-N | C[N]C(=O)CC(C)(C)C + [CH2]C(C)(C)C | 89.5 |
| C-C | [CH2]N(C)C(=O)CC(C)(C)C + tert-butyl radical, C[C](C)C | 78.4 |
| C-C | C[C](C)CN(C)C(=O)CC(C)(C)C + methyl radical, [CH3] | 86.7 |
| C-N | C[N]CC(C)(C)C + CC(C)(C)C[C]=O | 87.9 |
| C-C | CN([C]=O)CC(C)(C)C + [CH2]C(C)(C)C | 84.7 |
| C-C | [CH2]C(=O)N(C)CC(C)(C)C + tert-butyl radical, C[C](C)C | 82.5 |
| C-C | C[C](C)CC(=O)N(C)CC(C)(C)C + methyl radical, [CH3] | 85.9 |
| C-H | [CH2]N(CC(C)(C)C)C(=O)CC(C)(C)C + hydrogen atom, [H] | 91.2 |
| C-H | CN([CH]C(C)(C)C)C(=O)CC(C)(C)C + hydrogen atom, [H] | 96.4 |
| C-H | [CH2]C(C)(C)CN(C)C(=O)CC(C)(C)C + hydrogen atom, [H] | 101.6 |
| C-H | CN(CC(C)(C)C)C(=O)[CH]C(C)(C)C + hydrogen atom, [H] | 94.6 |
| C-H | [CH2]C(C)(C)CC(=O)N(C)CC(C)(C)C + hydrogen atom, [H] | 102.5 |